Conformers of N[C@@H]1[C@@H](NN/C=C/C(F)(F)F)SC[C@]1(O)Br (computed, isolated molecules, atoms numbered as in the SMILES, hydrogens last, ±0.4 kJ/mol)

| conformer | shape | relative energy (kJ/mol) |
| --- | --- | --- |
| 1 | H17-N1-C2-C3 -70°; C2-C3-N4-N5 64°; C3-N4-N5-C6 -152°; N4-N5-C6-C7 12°; C6-C7-C8-F9 120° | 0.0 |
| 2 | H17-N1-C2-C3 -68°; C2-C3-N4-N5 65°; C3-N4-N5-C6 -152°; N4-N5-C6-C7 -155°; C6-C7-C8-F9 115° | 6.8 |
| 3 | H17-N1-C2-C3 -72°; C2-C3-N4-N5 -93°; C3-N4-N5-C6 104°; N4-N5-C6-C7 12°; C6-C7-C8-F9 118°; hydrogen bond O15-H···N1 2.29 Å | 15.1 |
| 4 | H17-N1-C2-C3 -72°; C2-C3-N4-N5 48°; C3-N4-N5-C6 134°; N4-N5-C6-C7 -14°; C6-C7-C8-F9 -1° | 25.6 |
| 5 | H17-N1-C2-C3 175°; C2-C3-N4-N5 -81°; C3-N4-N5-C6 148°; N4-N5-C6-C7 -13°; C6-C7-C8-F9 118° | 25.9 |